# Computed enthalpies of isomers (isolated molecules, 298.15 K)

## C6H11FN2O3 (±0.2 kcal/mol)

isomer	enthalpy above the lowest of these (kcal/mol)
CC(=O)N[C@H]1O[C@@H](N)C[C@H](F)O1	0.0
CC(=O)N[C@@H]1O[C@@H](F)C[C@@H](N)O1	0.3
CC(=O)N[C@H]1O[C@@H](F)C[C@@H](N)O1	1.4
CC(=O)N[C@H]1O[C@H](N)C[C@@H](F)O1	2.2

## C13H16N2OS (±0.7 kcal/mol)

isomer	enthalpy above the lowest of these (kcal/mol)
O=C(Nc1cccnc1)[C@H]1CS[C@@H]2CCC[C@@H]21	0.0
CSc1ccccc1Cc1ncoc1N(C)C	32.1
CC(=O)Cc1nsnc1C#CC1CCCCC1	42.2

## C11H14F3N3O3S2 (±0.9 kcal/mol)

isomer	enthalpy above the lowest of these (kcal/mol)
CN[C@H](O)[C@@H]([C@@H](C)c1scnc1C(F)(F)F)S(=O)(=O)CC#N	0.0
C/C(=C\C(F)(F)F)[C@H]1[C@H](Cc2ncno2)CS[C@H]1S(N)(=O)=O	4.6